# Conformers (computed, isolated molecules, atoms numbered as in the SMILES, hydrogens last, ±0.4 kJ/mol)

## N#Cc1ccc(C(=C=O)CN)cc1

conformer,shape,ΔE (kJ/mol)
1,C5-C6-C7-C8 171°; C6-C7-C10-N11 -68°; C7-C10-N11-H18 57°,0.0
2,C5-C6-C7-C8 8°; C6-C7-C10-N11 -69°; C7-C10-N11-H18 -61°,0.5

## CC(C)CC(=O)/N=C\P(C)C

conformer,shape,ΔE (kJ/mol)
1,C1-C2-C4-C5 -169°; C2-C4-C5-O6 15°; C4-C5-N7-C8 108°; N7-C8-P9-C10 86°,0.0
2,C1-C2-C4-C5 168°; C2-C4-C5-O6 -14°; C4-C5-N7-C8 104°; N7-C8-P9-C10 87°,0.5
3,C1-C2-C4-C5 58°; C2-C4-C5-O6 -111°; C4-C5-N7-C8 109°; N7-C8-P9-C10 87°,2.8
4,C1-C2-C4-C5 -68°; C2-C4-C5-O6 100°; C4-C5-N7-C8 119°; N7-C8-P9-C10 90°,3.2
5,C1-C2-C4-C5 -65°; C2-C4-C5-O6 4°; C4-C5-N7-C8 103°; N7-C8-P9-C10 -173°,5.5

## O=C(O)ON[C@@]1(Cl)C[C@@H]2CO[C@@H]21

conformer,shape,ΔE (kJ/mol)
1,O1-C2-O3-H13 0°; O1-C2-O4-N5 -3°; C2-O4-N5-C6 -113°; O4-N5-C6-Cl7 59°; hydrogen bond N5-H···O1 2.02 Å,0.0
2,O1-C2-O3-H13 0°; O1-C2-O4-N5 3°; C2-O4-N5-C6 115°; O4-N5-C6-Cl7 -66°; hydrogen bond N5-H···O1 2.02 Å,2.3
3,O1-C2-O3-H13 178°; O1-C2-O4-N5 -4°; C2-O4-N5-C6 -112°; O4-N5-C6-Cl7 57°; hydrogen bond N5-H···O1 2.02 Å,4.8
4,O1-C2-O3-H13 -178°; O1-C2-O4-N5 3°; C2-O4-N5-C6 115°; O4-N5-C6-Cl7 -64°; hydrogen bond N5-H···O1 2.01 Å,8.2
5,O1-C2-O3-H13 179°; O1-C2-O4-N5 178°; C2-O4-N5-C6 -122°; O4-N5-C6-Cl7 -66°,11.0

## N#CCC(=O)/N=C/B(O)O

conformer,shape,ΔE (kJ/mol)
1,C2-C3-C4-O5 141°; C3-C4-N6-C7 122°; N6-C7-B8-O9 -179°; C7-B8-O9-H14 -180°; C7-B8-O10-H15 1°,0.0
2,C2-C3-C4-O5 -9°; C3-C4-N6-C7 -136°; N6-C7-B8-O9 1°; C7-B8-O9-H14 0°; C7-B8-O10-H15 -179°,3.1
3,C2-C3-C4-O5 137°; C3-C4-N6-C7 116°; N6-C7-B8-O9 -179°; C7-B8-O9-H14 -179°; C7-B8-O10-H15 180°,24.8
4,C2-C3-C4-O5 113°; C3-C4-N6-C7 -129°; N6-C7-B8-O9 178°; C7-B8-O9-H14 -179°; C7-B8-O10-H15 179°,32.3